Calculated positions (Å) and forces (eV/Å, ±0.009), one bond to hydrogen stretched or pressed. Atoms in the order of the SMILES, hydrogens last

molecule	bond	relaxed length (Å)	length (Å)	force on H, away from its neighbour (eV/Å)	energy above the relaxed shape (eV)
CS(=O)(=O)CC(=N)c1ccc(F)cc1	C1–H16	1.087	1.001	3.764	0.150

CS(=O)(=O)CC(=N)c1ccc(F)cc1:

24
positions, forces
C -0.751 1.588 -3.142 -2.014 -1.881 2.247
S -0.325 2.186 -1.541 -0.056 -0.081 0.060
O 1.071 1.931 -1.320 -0.003 0.007 -0.013
O -0.839 3.516 -1.400 0.006 0.030 0.000
C -1.259 1.157 -0.415 -0.024 -0.001 -0.020
C -0.822 -0.287 -0.394 -0.010 0.013 -0.017
N -1.258 -1.030 -1.339 0.018 -0.015 0.015
C 0.041 -0.755 0.718 -0.003 -0.026 0.011
C -0.132 -2.047 1.223 -0.014 0.009 -0.032
C 0.668 -2.523 2.250 0.004 -0.036 0.020
C 1.648 -1.690 2.759 0.013 -0.002 0.025
F 2.426 -2.143 3.753 -0.012 0.009 -0.024
C 1.848 -0.405 2.288 -0.037 -0.041 -0.011
C 1.029 0.065 1.269 0.015 0.024 0.009
H -1.804 1.781 -3.322 -0.031 -0.032 0.054
H -0.180 2.111 -3.776 2.136 1.958 -2.402
H -0.533 0.526 -3.197 -0.046 -0.005 0.045
H -1.136 1.653 0.546 -0.001 0.007 0.016
H -2.300 1.228 -0.726 0.032 -0.004 0.007
H -0.884 -1.975 -1.249 -0.013 0.013 -0.003
H -0.917 -2.678 0.826 0.008 0.008 0.012
H 0.537 -3.514 2.661 0.009 0.028 -0.007
H 2.629 0.205 2.712 0.021 0.027 0.009
H 1.191 1.057 0.872 0.002 -0.008 -0.002